# Electron affinities of radicals (calculated, gas phase, 298.15 K, machine-learned potential, ±0.02 eV)

radical,anion,electron affinity (eV)
N#C[C](C#N)CCF,N#C[C-](C#N)CCF,2.953
[NH]C(=O)C1CCC(S)CC1,[NH-]C(=O)C1CCC(S)CC1,3.015
NC(=O)[C]1CCC(S)CC1,NC(=O)[C-]1CCC(S)CC1,1.565
NC(=O)C1CCC([S])CC1,NC(=O)C1CCC([S-])CC1,2.243
[CH2]C(=O)Oc1cccc(OC[N+](=O)[O-])c1,[CH2-]C(=O)Oc1cccc(OC[N+](=O)[O-])c1,2.431
COC(=O)c1cc([O])nc(F)c1,COC(=O)c1cc([O-])nc(F)c1,3.230
O=C(OC1(C(F)(F)F)CCCCC1)[C]1NCC2OCCCC2S1,O=C(OC1(C(F)(F)F)CCCCC1)[C-]1NCC2OCCCC2S1,1.545
CC([CH]C(=O)O)=NO,CC([CH-]C(=O)O)=NO,2.213
CC(CC([O])=O)=NO,CC(CC(=O)[O-])=NO,3.658
[CH2]C(=O)c1cccc2cc(C)[nH]c12,[CH2-]C(=O)c1cccc2cc(C)[nH]c12,2.234
CC(=O)c1cccc2c1[N]C(C)=C2,CC(=O)c1cccc2cc(C)[n-]c12,2.782
O=C1[N]C(=O)C(c2ccccc2)N1,O=C1[N-]C(=O)C(c2ccccc2)N1,4.130
O=C1N[C](c2ccccc2)C(=O)N1,O=c1[nH]c(=O)[c-](-c2ccccc2)[nH]1,2.060
O=C1[N]C(c2ccccc2)C(=O)N1,O=C1[N-]C(c2ccccc2)C(=O)N1,3.435